Isomers of C7H12O3 (calculated, gas phase, 298.15 K, ±0.5 kcal/mol)

| isomer | enthalpy above the lowest of these (kcal/mol) |
| --- | --- |
| CC(=O)[C@H]1OCCC[C@@H]1O | 0.0 |
| O=C[C@H](O)[C@@H](O)C1CCC1 | 21.4 |
| O=CC[C@H](O)[C@H](O)C1CC1 | 21.8 |